Conformers (computed, gas phase, atoms numbered as in the SMILES, hydrogens last, machine-learned potential, ±0.004 eV)

F[C@@H](CC1CCC1)c1ccco1:

{"conformer": "1", "shape": "F1-C2-C3-C4 -173°; C2-C3-C4-C5 -73°; F1-C2-C8-C9 110°", "delta_e_ev": 0.000}
{"conformer": "2", "shape": "F1-C2-C3-C4 -176°; C2-C3-C4-C5 66°; F1-C2-C8-C9 107°", "delta_e_ev": 0.001}
{"conformer": "3", "shape": "F1-C2-C3-C4 -62°; C2-C3-C4-C5 -66°; F1-C2-C8-C9 106°", "delta_e_ev": 0.013}
{"conformer": "4", "shape": "F1-C2-C3-C4 -62°; C2-C3-C4-C5 74°; F1-C2-C8-C9 105°", "delta_e_ev": 0.035}
{"conformer": "5", "shape": "F1-C2-C3-C4 -175°; C2-C3-C4-C5 75°; F1-C2-C8-C9 107°", "delta_e_ev": 0.044}

C[C@@H]1CN(B(O)O)[C@H]2CCC[C@@H]12:

{"conformer": "1", "shape": "C3-N4-B5-O6 2°; N4-B5-O6-H19 -180°; N4-B5-O7-H20 -2°", "delta_e_ev": 0.000}
{"conformer": "2", "shape": "C3-N4-B5-O6 10°; N4-B5-O6-H19 -1°; N4-B5-O7-H20 -179°", "delta_e_ev": 0.006}
{"conformer": "3", "shape": "C3-N4-B5-O6 -178°; N4-B5-O6-H19 180°; N4-B5-O7-H20 -1°", "delta_e_ev": 0.034}
{"conformer": "4", "shape": "C3-N4-B5-O6 9°; N4-B5-O6-H19 178°; N4-B5-O7-H20 -180°", "delta_e_ev": 0.087}
{"conformer": "5", "shape": "C3-N4-B5-O6 -178°; N4-B5-O6-H19 179°; N4-B5-O7-H20 178°", "delta_e_ev": 0.117}

CO[C@@H]([C@@H](c1cnnnc1)C(C)(C)C)[C@@]1(OC)CCSCO[C@@H]1F:

{"conformer": "1", "shape": "C1-O2-C3-C4 119°; O2-C3-C4-C5 -136°; C3-C4-C5-C6 55°; C3-C4-C11-C12 -179°; O2-C3-C15-O16 -179°", "delta_e_ev": 0.000}
{"conformer": "2", "shape": "C1-O2-C3-C4 126°; O2-C3-C4-C5 -147°; C3-C4-C5-C6 56°; C3-C4-C11-C12 -54°; O2-C3-C15-O16 -172°", "delta_e_ev": 0.031}
{"conformer": "3", "shape": "C1-O2-C3-C4 129°; O2-C3-C4-C5 172°; C3-C4-C5-C6 56°; C3-C4-C11-C12 -175°; O2-C3-C15-O16 170°", "delta_e_ev": 0.154}
{"conformer": "4", "shape": "C1-O2-C3-C4 121°; O2-C3-C4-C5 -70°; C3-C4-C5-C6 -109°; C3-C4-C11-C12 75°; O2-C3-C15-O16 -158°", "delta_e_ev": 0.199}

CO[C@@H]([C@@H](c1cnnnc1)C(C)(C)C)[C@@]1(OC)CCSCO[C@H]1F:

{"conformer": "1", "shape": "C1-O2-C3-C4 129°; O2-C3-C4-C5 -143°; C3-C4-C5-C6 56°; C3-C4-C11-C12 -177°; O2-C3-C15-O16 -172°", "delta_e_ev": 0.000}
{"conformer": "2", "shape": "C1-O2-C3-C4 128°; O2-C3-C4-C5 172°; C3-C4-C5-C6 -125°; C3-C4-C11-C12 -173°; O2-C3-C15-O16 173°", "delta_e_ev": 0.087}
{"conformer": "3", "shape": "C1-O2-C3-C4 139°; O2-C3-C4-C5 -157°; C3-C4-C5-C6 53°; C3-C4-C11-C12 -170°; O2-C3-C15-O16 36°", "delta_e_ev": 0.133}
{"conformer": "4", "shape": "C1-O2-C3-C4 140°; O2-C3-C4-C5 -150°; C3-C4-C5-C6 51°; C3-C4-C11-C12 -172°; O2-C3-C15-O16 66°", "delta_e_ev": 0.142}
{"conformer": "5", "shape": "C1-O2-C3-C4 139°; O2-C3-C4-C5 -148°; C3-C4-C5-C6 51°; C3-C4-C11-C12 -173°; O2-C3-C15-O16 64°", "delta_e_ev": 0.183}

CO[C@@H]([C@@H](c1cnnnc1)C(C)(C)C)[C@]1(OC)CCSCO[C@@H]1F:

{"conformer": "1", "shape": "C1-O2-C3-C4 121°; O2-C3-C4-C5 -136°; C3-C4-C5-C6 52°; C3-C4-C11-C12 64°; O2-C3-C15-O16 -73°", "delta_e_ev": 0.000}
{"conformer": "2", "shape": "C1-O2-C3-C4 121°; O2-C3-C4-C5 -66°; C3-C4-C5-C6 73°; C3-C4-C11-C12 -40°; O2-C3-C15-O16 -56°", "delta_e_ev": 0.092}
{"conformer": "3", "shape": "C1-O2-C3-C4 124°; O2-C3-C4-C5 180°; C3-C4-C5-C6 -113°; C3-C4-C11-C12 -169°; O2-C3-C15-O16 -87°", "delta_e_ev": 0.097}
{"conformer": "4", "shape": "C1-O2-C3-C4 121°; O2-C3-C4-C5 -172°; C3-C4-C5-C6 -126°; C3-C4-C11-C12 63°; O2-C3-C15-O16 169°", "delta_e_ev": 0.122}
{"conformer": "5", "shape": "C1-O2-C3-C4 -68°; O2-C3-C4-C5 -174°; C3-C4-C5-C6 -130°; C3-C4-C11-C12 -44°; O2-C3-C15-O16 153°", "delta_e_ev": 0.220}

N#C[C@@H]1C(=O)OC[C@H]1C(N)=O:

{"conformer": "1", "shape": "C7-C8-C9-N10 -175°; C8-C9-N10-H16 -5°", "delta_e_ev": 0.000}
{"conformer": "2", "shape": "C7-C8-C9-N10 -133°; C8-C9-N10-H16 -10°", "delta_e_ev": 0.002}
{"conformer": "3", "shape": "C7-C8-C9-N10 -81°; C8-C9-N10-H16 -179°", "delta_e_ev": 0.084}
{"conformer": "4", "shape": "C7-C8-C9-N10 -171°; C8-C9-N10-H16 9°", "delta_e_ev": 0.120}
{"conformer": "5", "shape": "C7-C8-C9-N10 34°; C8-C9-N10-H16 178°", "delta_e_ev": 0.122}

17
N#C[C@@H]1C(=O)OC[C@H]1C(N)=O conformer 1, 0.000 eV
N -1.7784 2.5435 0.3386
C -1.1733 1.7208 -0.2034
C -0.3646 0.6431 -0.7498
C -1.0403 -0.1210 -1.8971
O -1.7438 0.3261 -2.7460
O -0.6888 -1.4171 -1.8063
C 0.1876 -1.6432 -0.6850
C -0.0578 -0.4730 0.2567
C 1.1215 -0.1736 1.1656
N 0.8950 0.7990 2.0790
O 2.1779 -0.7648 1.0624
H 0.5647 1.0600 -1.1480
H 1.2196 -1.6583 -1.0271
H -0.0706 -2.6044 -0.2552
H -0.9507 -0.6526 0.8578
H 0.0427 1.3297 2.0943
H 1.6592 1.0856 2.6637

17
N#C[C@@H]1C(=O)OC[C@H]1C(N)=O conformer 2, 0.002 eV
N -0.8452 -1.3780 2.8020
C -0.2685 -0.6927 2.0715
C 0.4020 0.1302 1.0771
C 0.4300 1.6209 1.4355
O 0.5537 2.1061 2.5142
O 0.3057 2.3323 0.2958
C 0.2060 1.4646 -0.8452
C -0.2704 0.1209 -0.2984
C 0.1988 -1.0503 -1.1434
N -0.7467 -1.9707 -1.4403
O 1.3542 -1.1296 -1.5113
H 1.4409 -0.1946 0.9696
H -0.4923 1.9177 -1.5411
H 1.1871 1.3601 -1.3047
H -1.3531 0.1252 -0.1727
H -1.6482 -1.9508 -1.0028
H -0.4539 -2.8112 -1.9058

17
N#C[C@@H]1C(=O)OC[C@H]1C(N)=O conformer 3, 0.084 eV
N 0.3984 1.5795 -3.1259
C 0.2141 1.4373 -1.9935
C -0.0178 1.1926 -0.5726
C 1.2549 1.5100 0.2305
O 1.6692 2.5822 0.5296
O 1.8653 0.3481 0.5630
C 1.1870 -0.7716 -0.0095
C -0.2465 -0.2915 -0.2885
C -1.1173 -0.4478 0.9502
N -1.5953 -1.7003 1.1561
O -1.3185 0.4733 1.7142
H -0.8219 1.8229 -0.2014
H 1.6925 -1.0567 -0.9317
H 1.2342 -1.5878 0.7056
H -0.6794 -0.8234 -1.1339
H -2.1893 -1.8523 1.9511
H -1.5296 -2.4143 0.4567

17
N#C[C@@H]1C(=O)OC[C@H]1C(N)=O conformer 4, 0.120 eV
N -0.1544 3.3594 -0.2252
C 0.2239 2.2691 -0.1572
C 0.6370 0.8716 -0.0586
C 1.3357 0.4321 -1.3594
O 2.4371 0.7274 -1.7011
O 0.5076 -0.3554 -2.0620
C -0.7655 -0.5033 -1.4171
C -0.5679 -0.0814 0.0378
C -0.2291 -1.2742 0.9276
N -0.2344 -0.9980 2.2566
O 0.0564 -2.3626 0.4774
H 1.3426 0.7685 0.7637
H -1.4824 0.1382 -1.9259
H -1.0506 -1.5464 -1.4988
H -1.4479 0.4269 0.4281
H -0.5755 -0.1277 2.6170
H -0.0326 -1.7443 2.8970